## Computed bond strengths (gas phase, 298.15 K, ±0.5 kcal/mol)

### COC(=O)C(C)(C)C

bond,radicals formed,bond dissociation enthalpy (kcal/mol)
C-H,[CH2]C(C)(C)C(=O)OC + [H] (hydrogen atom),102.3
C-H,[CH2]OC(=O)C(C)(C)C + [H] (hydrogen atom),99.2
C-O,C[O] (methoxy radical) + CC(C)(C)[C]=O,99.1
C-C,CO[C]=O + C[C](C)C (tert-butyl radical),90.2
C-O,[CH3] (methyl radical) + CC(C)(C)C([O])=O,86.7
C-C,COC(=O)[C](C)C + [CH3] (methyl radical),80.1

### COC(=O)C(C)(C)CC#N

bond,radicals formed,bond dissociation enthalpy (kcal/mol)
C-C,[CH2]C(C)(C)C(=O)OC + [C]#N,122.3
C-H,[CH2]C(C)(CC#N)C(=O)OC + [H] (hydrogen atom),102.9
C-O,C[O] (methoxy radical) + CC(C)([C]=O)CC#N,100.2
C-H,[CH2]OC(=O)C(C)(C)CC#N + [H] (hydrogen atom),99.7
C-H,COC(=O)C(C)(C)[CH]C#N + [H] (hydrogen atom),94.3
C-C,CO[C]=O + C[C](C)CC#N,91.1
C-O,[CH3] (methyl radical) + CC(C)(CC#N)C([O])=O,88.8
C-C,COC(=O)[C](C)CC#N + [CH3] (methyl radical),82.7
C-C,COC(=O)[C](C)C + [CH2]C#N,74.1

### COC(=O)C(C)(C)CC(F)(F)F

bond,radicals formed,bond dissociation enthalpy (kcal/mol)
C-F,COC(=O)C(C)(C)C[C](F)F + [F] (fluorine atom),126.9
C-H,[CH2]C(C)(CC(F)(F)F)C(=O)OC + [H] (hydrogen atom),102.5
C-H,COC(=O)C(C)(C)[CH]C(F)(F)F + [H] (hydrogen atom),102.0
C-O,C[O] (methoxy radical) + CC(C)([C]=O)CC(F)(F)F,100.2
C-C,[CH2]C(C)(C)C(=O)OC + F[C](F)F,100.2
C-H,[CH2]OC(=O)C(C)(C)CC(F)(F)F + [H] (hydrogen atom),99.7
C-C,CO[C]=O + C[C](C)CC(F)(F)F,88.3
C-O,[CH3] (methyl radical) + CC(C)(CC(F)(F)F)C([O])=O,88.1
C-C,COC(=O)[C](C)C + [CH2]C(F)(F)F,81.2
C-C,COC(=O)[C](C)CC(F)(F)F + [CH3] (methyl radical),80.1

### COC(=O)C(C)(C)CC=O

bond,radicals formed,bond dissociation enthalpy (kcal/mol)
C-H,[CH2]C(C)(CC=O)C(=O)OC + [H] (hydrogen atom),102.7
C-O,C[O] (methoxy radical) + CC(C)([C]=O)CC=O,100.4
C-H,[CH2]OC(=O)C(C)(C)CC=O + [H] (hydrogen atom),99.7
C-H,COC(=O)C(C)(C)[CH]C=O + [H] (hydrogen atom),92.4
C-C,CO[C]=O + C[C](C)CC=O,90.3
C-H,COC(=O)C(C)(C)C[C]=O + [H] (hydrogen atom),89.5
C-O,[CH3] (methyl radical) + CC(C)(CC=O)C([O])=O,87.8
C-C,[CH2]C(C)(C)C(=O)OC + [CH]=O (formyl radical),84.6
C-C,COC(=O)[C](C)CC=O + [CH3] (methyl radical),80.9
C-C,COC(=O)[C](C)C + [CH2]C=O,73.2